# Calculated geometry and vibrations (isolated molecules, Å, at the energy minimum)

## COCc1ccc(CF)s1, C7H9FOS

19
COCc1ccc(CF)s1
O -0.103 -1.620 2.230
H -2.023 -2.195 2.445
H 0.568 1.170 -3.802
C 0.299 1.355 0.263
H -1.697 -0.529 2.977
S 0.783 -0.929 -0.769
C 0.249 1.541 -1.143
H 0.034 2.482 -1.628
C 0.489 0.387 -1.837
C 0.583 0.065 0.618
C 0.726 -0.503 1.997
H -1.789 -0.908 1.242
C 0.465 0.204 -3.310
F -0.745 -0.349 -3.721
H 1.742 -0.854 2.166
H 0.513 0.296 2.718
H 1.252 -0.465 -3.653
H 0.130 2.137 0.989
C -1.476 -1.285 2.218

Harmonic vibrations (cm^-1): 36, 53, 64, 118, 154, 208, 237, 287, 350, 398, 476, 502, 593, 654, 685, 708, 768, 820, 896, 947, 989, 1015, 1031, 1067, 1138, 1185, 1202, 1214, 1220, 1247, 1282, 1317, 1375, 1397, 1406, 1477, 1495, 1500, 1512, 1516, 1529, 1596, 2999, 3004, 3067, 3068, 3100, 3124, 3149, 3205, 3219
Zero-point energy: 93.8 kcal/mol
Entropy at 298.15 K (vibrations below 60 cm^-1 counted as 60): 427.7 J/(mol K)
Rotational constants (GHz): 2.345, 0.637, 0.589

## COCc1ccc(N(C)C)s1, C8H13NOS

24
COCc1ccc(N(C)C)s1
H 0.157 -3.421 1.094
H 1.923 2.773 -0.881
H -2.097 2.394 0.021
H 0.900 4.179 -0.587
C -0.687 -3.490 -1.362
H 0.137 -4.182 -1.161
C 1.373 0.375 0.264
H -1.336 3.964 -0.212
H 2.003 -1.703 0.700
C -0.680 -2.749 0.866
C 1.188 -1.011 0.536
H 2.338 0.850 0.194
H 1.569 3.269 0.786
C -0.117 -1.394 0.593
H -1.352 -3.928 -2.100
H -1.169 3.122 1.346
C 0.182 1.034 0.089
O -1.454 -3.271 -0.198
H -0.274 -2.557 -1.753
C -1.218 2.990 0.258
H -1.351 -2.734 1.724
N -0.028 2.355 -0.277
C 1.157 3.186 -0.228
S -1.163 -0.049 0.289

Harmonic vibrations (cm^-1): 38, 54, 64, 117, 142, 187, 209, 230, 244, 274, 340, 348, 387, 441, 457, 530, 583, 598, 684, 694, 754, 776, 868, 940, 948, 1005, 1064, 1083, 1125, 1132, 1160, 1173, 1185, 1208, 1217, 1235, 1278, 1317, 1354, 1381, 1396, 1448, 1470, 1476, 1491, 1495, 1498, 1500, 1506, 1516, 1518, 1562, 1603, 2978, 2985, 2994, 2998, 3063, 3092, 3094, 3094, 3135, 3139, 3143, 3200, 3236
Zero-point energy: 126.5 kcal/mol
Entropy at 298.15 K (vibrations below 60 cm^-1 counted as 60): 458.8 J/(mol K)
Rotational constants (GHz): 2.314, 0.520, 0.473

## COCc1ccc(O)s1, C6H8O2S

17
COCc1ccc(O)s1
C -1.645 1.382 -1.003
H 1.421 0.542 1.472
H 2.031 -1.042 2.000
C -0.008 -0.402 -0.525
C -1.198 -0.582 0.112
H -3.106 2.576 -1.147
C 1.212 -1.264 -0.471
O -2.214 2.509 -1.497
H 3.171 0.273 1.635
C -2.155 0.440 -0.161
O 2.361 -0.592 0.005
H -1.388 -1.426 0.759
H 0.983 -2.130 0.161
C 2.228 -0.184 1.350
S -0.022 1.047 -1.474
H -3.154 0.476 0.246
H 1.483 -1.624 -1.462

Harmonic vibrations (cm^-1): 45, 75, 133, 193, 219, 226, 313, 353, 396, 442, 511, 564, 607, 679, 719, 749, 778, 863, 944, 1004, 1055, 1129, 1138, 1186, 1207, 1218, 1256, 1305, 1331, 1391, 1423, 1476, 1493, 1499, 1516, 1551, 1610, 2996, 2999, 3064, 3097, 3145, 3202, 3217, 3838
Zero-point energy: 83.1 kcal/mol
Entropy at 298.15 K (vibrations below 60 cm^-1 counted as 60): 399.7 J/(mol K)
Rotational constants (GHz): 3.140, 0.858, 0.782

## COCc1ccc([Si](C)(C)C)s1, C9H16OSSi

28
COCc1ccc([Si](C)(C)C)s1
H -3.182 -0.039 -3.048
H 0.308 0.618 -3.676
H -1.980 -1.324 -2.896
H -1.396 2.833 -0.444
H 0.706 -2.981 2.699
H 2.352 -2.326 2.657
H -3.042 -0.946 -1.541
C 1.300 -0.337 -0.725
C 1.288 -2.063 2.634
H 1.844 0.001 -1.595
C -0.051 -0.129 -0.565
C -2.474 -0.510 -2.364
C 1.710 -0.142 3.915
H 0.525 2.128 -2.786
H -2.665 1.705 0.029
H 2.956 -1.270 0.418
Si -1.228 0.726 -1.732
O 0.937 -1.316 3.781
C -2.106 2.097 -0.823
H 2.778 -0.381 3.959
H 1.409 0.329 4.846
S -0.561 -0.796 0.940
H -0.861 1.923 -3.857
H -2.811 2.611 -1.478
C 1.905 -1.023 0.361
C 1.015 -1.348 1.347
H 1.539 0.549 3.086
C -0.216 1.411 -3.142

Harmonic vibrations (cm^-1): 12, 38, 51, 89, 93, 139, 153, 171, 171, 177, 188, 195, 224, 225, 277, 319, 348, 387, 461, 530, 583, 636, 664, 678, 687, 705, 706, 762, 772, 775, 822, 863, 864, 868, 899, 945, 1003, 1024, 1085, 1137, 1185, 1201, 1217, 1240, 1287, 1289, 1296, 1300, 1349, 1393, 1456, 1459, 1461, 1469, 1469, 1476, 1477, 1483, 1494, 1499, 1516, 1573, 2997, 3000, 3028, 3028, 3029, 3064, 3100, 3110, 3111, 3112, 3115, 3116, 3117, 3143, 3195, 3210
Zero-point energy: 144.1 kcal/mol
Entropy at 298.15 K (vibrations below 60 cm^-1 counted as 60): 529.3 J/(mol K)
Rotational constants (GHz): 1.515, 0.358, 0.343

## COc1ccc(-c2ccc(C#N)cc2)s1, C12H9NOS

24
COc1ccc(-c2ccc(C#N)cc2)s1
C 0.153 0.020 0.298
C -2.806 -0.093 -4.565
H 0.818 1.173 -2.065
H 1.052 -1.136 3.319
C 2.983 0.535 4.092
C -2.552 -0.705 -2.204
C -1.833 -0.665 -1.023
C 0.068 -0.844 1.355
S 1.369 1.224 0.590
H -0.473 1.131 -4.158
C 0.975 -0.557 2.413
N -3.404 -0.125 -5.557
H -0.609 -1.685 1.373
C -0.850 0.630 -3.279
C -2.063 -0.056 -3.340
C 1.743 0.538 2.128
C -0.606 0.008 -0.949
H -2.232 -1.147 -0.142
H 2.098 0.552 4.728
H 3.774 1.123 4.543
C -0.131 0.656 -2.095
H 3.316 -0.494 3.953
H -3.497 -1.227 -2.252
O 2.708 1.143 2.838

Harmonic vibrations (cm^-1): 37, 42, 73, 91, 129, 158, 209, 226, 246, 265, 332, 386, 405, 427, 461, 517, 538, 552, 564, 577, 620, 653, 733, 740, 762, 782, 785, 846, 849, 873, 968, 975, 987, 1037, 1047, 1079, 1134, 1183, 1200, 1215, 1228, 1243, 1252, 1303, 1309, 1338, 1376, 1442, 1469, 1502, 1515, 1528, 1555, 1596, 1607, 1657, 2278, 3031, 3103, 3172, 3186, 3196, 3210, 3211, 3214, 3241
Zero-point energy: 112.2 kcal/mol
Entropy at 298.15 K (vibrations below 60 cm^-1 counted as 60): 481.0 J/(mol K)
Rotational constants (GHz): 2.596, 0.213, 0.198

## COc1ccc(-c2ccc(C(N)=O)s2)cc1, C12H11NO2S

27
COc1ccc(-c2ccc(C(N)=O)s2)cc1
H -0.138 -1.222 -2.539
H -3.697 2.880 2.688
C 0.553 -0.752 -0.543
C 1.553 -2.431 -1.798
H -2.280 3.954 2.809
H 4.695 -4.745 -1.035
H -0.625 1.076 -2.138
C -2.038 2.439 0.618
N 3.856 -4.236 -1.251
C -1.497 1.600 1.587
S 1.768 -1.355 0.514
C -0.331 0.343 -0.135
H -3.836 4.593 2.237
O 3.838 -3.440 0.870
C -0.654 0.560 1.202
C 2.287 -2.513 -0.641
C 0.562 -1.425 -1.743
H -0.258 -0.100 1.962
C -0.880 1.205 -1.095
C -1.724 2.235 -0.728
H 1.691 -3.085 -2.646
H -2.144 2.904 -1.465
H 3.687 -4.009 -2.212
H -1.727 1.730 2.633
O -2.872 3.478 0.878
C 3.393 -3.414 -0.263
C -3.181 3.729 2.236

Harmonic vibrations (cm^-1): 36, 42, 54, 73, 93, 137, 168, 220, 228, 259, 270, 332, 358, 383, 397, 421, 475, 479, 498, 523, 553, 597, 604, 641, 657, 708, 734, 752, 770, 811, 817, 825, 848, 898, 952, 976, 979, 1030, 1057, 1082, 1097, 1130, 1135, 1183, 1199, 1213, 1237, 1282, 1288, 1323, 1338, 1371, 1389, 1452, 1479, 1496, 1507, 1518, 1553, 1581, 1622, 1628, 1662, 1744, 3024, 3093, 3161, 3179, 3187, 3203, 3208, 3220, 3222, 3601, 3734
Zero-point energy: 130.1 kcal/mol
Entropy at 298.15 K (vibrations below 60 cm^-1 counted as 60): 510.0 J/(mol K)
Rotational constants (GHz): 1.864, 0.186, 0.171